# Calculated enthalpies of homolysis (isolated molecules, 298.15 K, machine-learned potential, ±1.9 kJ/mol)

## N#Cc1coc(N)n1

bond: radicals formed; enthalpy of homolysis (kJ/mol)
C-C: [C]#N + Nc1n[c]co1; 577
C-N: N#Cc1co[c]n1 + amino radical, [NH2]; 492
C-H: N#Cc1[c]oc(N)n1 + hydrogen atom, [H]; 515
N-H: N#Cc1coc([NH])n1 + hydrogen atom, [H]; 386

## N#Cc1coc(O)n1

C-C: [C]#N + Oc1n[c]co1; 575
C-O: N#Cc1co[c]n1 + hydroxyl radical, [OH]; 516
C-H: N#Cc1[c]oc(O)n1 + hydrogen atom, [H]; 517
O-H: N#Cc1coc([O])n1 + hydrogen atom, [H]; 344

## N#Cc1nc(Br)co1

C-C: [C]#N + Brc1co[c]n1; 556
C-Br: N#Cc1n[c]co1 + bromine atom, [Br]; 355
C-H: N#Cc1nc(Br)[c]o1 + hydrogen atom, [H]; 517

## N#Cc1nc(Cl)co1

C-C: [C]#N + Clc1co[c]n1; 556
C-Cl: N#Cc1n[c]co1 + chlorine atom, [Cl]; 417
C-H: N#Cc1nc(Cl)[c]o1 + hydrogen atom, [H]; 518

## N#Cc1nc(F)co1

C-C: [C]#N + Fc1co[c]n1; 556
C-F: N#Cc1n[c]co1 + fluorine atom, [F]; 539
C-H: N#Cc1nc(F)[c]o1 + hydrogen atom, [H]; 520

## N#Cc1nc(O)co1

C-C: [C]#N + Oc1co[c]n1; 559
C-O: N#Cc1n[c]co1 + hydroxyl radical, [OH]; 496
O-H: N#Cc1nc([O])co1 + hydrogen atom, [H]; 363
C-H: N#Cc1nc(O)[c]o1 + hydrogen atom, [H]; 518

## NC(=O)c1coc(F)n1

C-N: amino radical, [NH2] + O=[C]c1coc(F)n1; 435
C-C: N[C]=O + Fc1n[c]co1; 462
C-F: NC(=O)c1co[c]n1 + fluorine atom, [F]; 549
N-H: [NH]C(=O)c1coc(F)n1 + hydrogen atom, [H]; 486
C-H: NC(=O)c1[c]oc(F)n1 + hydrogen atom, [H]; 519

## NC(=O)c1coc(N)n1

C-N: amino radical, [NH2] + Nc1nc([C]=O)co1; 431
C-C: N[C]=O + Nc1n[c]co1; 462
C-N: NC(=O)c1co[c]n1 + amino radical, [NH2]; 485
N-H: [NH]C(=O)c1coc(N)n1 + hydrogen atom, [H]; 483
C-H: NC(=O)c1[c]oc(N)n1 + hydrogen atom, [H]; 516
N-H: [NH]c1nc(C(N)=O)co1 + hydrogen atom, [H]; 376